Tautomers (calculated, gas phase, 298.15 K, ±0.4 kcal/mol)

tautomer A: tautomer B | ΔH (A to B) (kcal/mol) | ΔG (A to B) (kcal/mol)
CC(O)=NC(=O)CC=O: CC(=O)NC(=O)CC=O | -8.5 | -8.7
CC(=O)N=C(O)C=CO: CC(=O)NC(=O)CC=O | -2.3 | -4.0
CC(=O)N=C(O)CC=O: CC(=O)NC(=O)CC=O | -8.8 | -9.1
C=C(O)NC(O)=CC=O: CC(=O)NC(=O)CC=O | -23.5 | -25.2
Cc1cncnc1C(O)=NC1(Br)CCS1: Cc1cncnc1C(=O)NC1(Br)CCS1 | -8.7 | -8.9